Calculated bond dissociation enthalpies (isolated molecules, 298.15 K, ±0.5 kcal/mol)

**CN(C)c1csc(C(F)(F)F)n1**

{"bond": "C-F", "radicals_formed": "CN(C)c1csc([C](F)F)n1 + [F]", "bond_dissociation_enthalpy_kcal_per_mol": 115.9}
{"bond": "C-H", "radicals_formed": "CN(C)c1[c]sc(C(F)(F)F)n1 + [H]", "bond_dissociation_enthalpy_kcal_per_mol": 112.4}
{"bond": "C-C", "radicals_formed": "CN(C)c1cs[c]n1 + F[C](F)F", "bond_dissociation_enthalpy_kcal_per_mol": 106.1}
{"bond": "C-N", "radicals_formed": "C[N]C + FC(F)(F)c1n[c]cs1", "bond_dissociation_enthalpy_kcal_per_mol": 101.5}
{"bond": "C-H", "radicals_formed": "[CH2]N(C)c1csc(C(F)(F)F)n1 + [H]", "bond_dissociation_enthalpy_kcal_per_mol": 91.9}
{"bond": "C-N", "radicals_formed": "[CH3] + C[N]c1csc(C(F)(F)F)n1", "bond_dissociation_enthalpy_kcal_per_mol": 71.9}

**NCC(C=O)c1ccco1**

{"bond": "C-H", "radicals_formed": "NCC(C=O)c1[c]cco1 + [H]", "bond_dissociation_enthalpy_kcal_per_mol": 120.1}
{"bond": "C-H", "radicals_formed": "NCC(C=O)c1cc[c]o1 + [H]", "bond_dissociation_enthalpy_kcal_per_mol": 119.8}
{"bond": "C-H", "radicals_formed": "NCC(C=O)c1c[c]co1 + [H]", "bond_dissociation_enthalpy_kcal_per_mol": 119.8}
{"bond": "C-C", "radicals_formed": "NC[CH]C=O + [c]1ccco1", "bond_dissociation_enthalpy_kcal_per_mol": 102.4}
{"bond": "N-H", "radicals_formed": "[NH]CC(C=O)c1ccco1 + [H]", "bond_dissociation_enthalpy_kcal_per_mol": 100.5}
{"bond": "C-H", "radicals_formed": "N[CH]C(C=O)c1ccco1 + [H]", "bond_dissociation_enthalpy_kcal_per_mol": 92.4}
{"bond": "C-H", "radicals_formed": "NCC([C]=O)c1ccco1 + [H]", "bond_dissociation_enthalpy_kcal_per_mol": 90.2}
{"bond": "C-N", "radicals_formed": "[NH2] + [CH2]C(C=O)c1ccco1", "bond_dissociation_enthalpy_kcal_per_mol": 86.9}
{"bond": "C-H", "radicals_formed": "NC[C](C=O)c1ccco1 + [H]", "bond_dissociation_enthalpy_kcal_per_mol": 77.7}
{"bond": "C-C", "radicals_formed": "NC[CH]c1ccco1 + [CH]=O", "bond_dissociation_enthalpy_kcal_per_mol": 68.2}
{"bond": "C-C", "radicals_formed": "[CH2]N + O=C[CH]c1ccco1", "bond_dissociation_enthalpy_kcal_per_mol": 60.3}